# Computed reaction thermochemistry (gas phase, 298.15 K, from a machine-learned potential, ±0.03 eV)

reaction: type | reaction enthalpy (eV)
N#Cc1c(Cc2nnno2)cccc1C(=O)CCl + methylamine, CN -> CN=C(CCl)c1cccc(Cc2nnno2)c1C#N + water, O: imine formation with methylamine | -0.129
1-isopropenylnaphthalene, C=C(C)c1cccc2ccccc12 + water, O -> CC(C)(O)c1cccc2ccccc12: addition of water to the C=C bond | -0.389
COC(=O)CCCCC=O + chlorine, ClCl -> COC(=O)C(Cl)CCCC=O + hydrogen chloride, Cl: chlorination of a saturated carbon | -1.135